Bond lengths and angles, calculated (gas phase, atoms numbered as in the SMILES, hydrogens last)

CC(C)COC(=O)OCCN:

{"bond": "C1-C2", "length_angstrom": 1.522}
{"bond": "C2-C3", "length_angstrom": 1.523}
{"bond": "C2-C4", "length_angstrom": 1.517}
{"bond": "C4-O5", "length_angstrom": 1.439}
{"bond": "O5-C6", "length_angstrom": 1.331}
{"bond": "C6=O7", "length_angstrom": 1.204}
{"bond": "C6-O8", "length_angstrom": 1.332}
{"bond": "O8-C9", "length_angstrom": 1.440}
{"bond": "C9-C10", "length_angstrom": 1.505}
{"bond": "C10-N11", "length_angstrom": 1.458}
{"bond": "C1-H12", "length_angstrom": 1.088}
{"bond": "C1-H13", "length_angstrom": 1.090}
{"bond": "C1-H14", "length_angstrom": 1.092}
{"bond": "C2-H15", "length_angstrom": 1.092}
{"bond": "C3-H16", "length_angstrom": 1.089}
{"bond": "C3-H17", "length_angstrom": 1.092}
{"bond": "C3-H18", "length_angstrom": 1.090}
{"bond": "C4-H19", "length_angstrom": 1.088}
{"bond": "C4-H20", "length_angstrom": 1.089}
{"bond": "C9-H21", "length_angstrom": 1.089}
{"bond": "C9-H22", "length_angstrom": 1.088}
{"bond": "C10-H23", "length_angstrom": 1.096}
{"bond": "C10-H24", "length_angstrom": 1.090}
{"bond": "N11-H25", "length_angstrom": 1.010}
{"bond": "N11-H26", "length_angstrom": 1.012}

{"angle": "C1-C2-C3", "value_degrees": 111.3}
{"angle": "C1-C2-C4", "value_degrees": 111.2}
{"angle": "C3-C2-C4", "value_degrees": 108.8}
{"angle": "C2-C4-O5", "value_degrees": 112.1}
{"angle": "C4-O5-C6", "value_degrees": 114.8}
{"angle": "O5-C6-O7", "value_degrees": 126.4}
{"angle": "O5-C6-O8", "value_degrees": 107.9}
{"angle": "O7-C6-O8", "value_degrees": 125.7}
{"angle": "C6-O8-C9", "value_degrees": 114.5}
{"angle": "O8-C9-C10", "value_degrees": 106.3}
{"angle": "C9-C10-N11", "value_degrees": 109.8}

CC(C)COC(=O)OCCc1ccccc1:

{"bond": "C1-C2", "length_angstrom": 1.522}
{"bond": "C2-C3", "length_angstrom": 1.523}
{"bond": "C2-C4", "length_angstrom": 1.517}
{"bond": "C4-O5", "length_angstrom": 1.439}
{"bond": "O5-C6", "length_angstrom": 1.331}
{"bond": "C6=O7", "length_angstrom": 1.203}
{"bond": "C6-O8", "length_angstrom": 1.336}
{"bond": "O8-C9", "length_angstrom": 1.435}
{"bond": "C9-C10", "length_angstrom": 1.520}
{"bond": "C10-C11", "length_angstrom": 1.505}
{"bond": "C11:C12", "length_angstrom": 1.393}
{"bond": "C12:C13", "length_angstrom": 1.392}
{"bond": "C13:C14", "length_angstrom": 1.389}
{"bond": "C14:C15", "length_angstrom": 1.392}
{"bond": "C15:C16", "length_angstrom": 1.388}
{"bond": "C16:C11", "length_angstrom": 1.395}
{"bond": "C1-H17", "length_angstrom": 1.089}
{"bond": "C1-H18", "length_angstrom": 1.092}
{"bond": "C1-H19", "length_angstrom": 1.090}
{"bond": "C2-H20", "length_angstrom": 1.093}
{"bond": "C3-H21", "length_angstrom": 1.090}
{"bond": "C3-H22", "length_angstrom": 1.089}
{"bond": "C3-H23", "length_angstrom": 1.092}
{"bond": "C4-H24", "length_angstrom": 1.089}
{"bond": "C4-H25", "length_angstrom": 1.088}
{"bond": "C9-H26", "length_angstrom": 1.087}
{"bond": "C9-H27", "length_angstrom": 1.087}
{"bond": "C10-H28", "length_angstrom": 1.090}
{"bond": "C10-H29", "length_angstrom": 1.092}
{"bond": "C12-H30", "length_angstrom": 1.082}
{"bond": "C13-H31", "length_angstrom": 1.081}
{"bond": "C14-H32", "length_angstrom": 1.081}
{"bond": "C15-H33", "length_angstrom": 1.081}
{"bond": "C16-H34", "length_angstrom": 1.083}

{"angle": "C1-C2-C3", "value_degrees": 111.3}
{"angle": "C1-C2-C4", "value_degrees": 110.9}
{"angle": "C3-C2-C4", "value_degrees": 109.0}
{"angle": "C2-C4-O5", "value_degrees": 111.4}
{"angle": "C4-O5-C6", "value_degrees": 114.5}
{"angle": "O5-C6-O7", "value_degrees": 126.1}
{"angle": "O5-C6-O8", "value_degrees": 107.5}
{"angle": "O7-C6-O8", "value_degrees": 126.3}
{"angle": "C6-O8-C9", "value_degrees": 115.7}
{"angle": "O8-C9-C10", "value_degrees": 109.6}
{"angle": "C9-C10-C11", "value_degrees": 112.5}
{"angle": "C10-C11-C12", "value_degrees": 120.6}
{"angle": "C10-C11-C16", "value_degrees": 120.6}
{"angle": "C12-C11-C16", "value_degrees": 118.7}

CC(C)COC(=O)OCc1ccc(N)cc1:

{"bond": "C1-C2", "length_angstrom": 1.522}
{"bond": "C2-C3", "length_angstrom": 1.523}
{"bond": "C2-C4", "length_angstrom": 1.517}
{"bond": "C4-O5", "length_angstrom": 1.438}
{"bond": "O5-C6", "length_angstrom": 1.331}
{"bond": "C6=O7", "length_angstrom": 1.205}
{"bond": "C6-O8", "length_angstrom": 1.331}
{"bond": "O8-C9", "length_angstrom": 1.448}
{"bond": "C9-C10", "length_angstrom": 1.496}
{"bond": "C10:C11", "length_angstrom": 1.394}
{"bond": "C11:C12", "length_angstrom": 1.386}
{"bond": "C12:C13", "length_angstrom": 1.397}
{"bond": "C13-N14", "length_angstrom": 1.395}
{"bond": "C13:C15", "length_angstrom": 1.396}
{"bond": "C15:C16", "length_angstrom": 1.387}
{"bond": "C16:C10", "length_angstrom": 1.394}
{"bond": "C1-H17", "length_angstrom": 1.089}
{"bond": "C1-H18", "length_angstrom": 1.092}
{"bond": "C1-H19", "length_angstrom": 1.088}
{"bond": "C2-H20", "length_angstrom": 1.092}
{"bond": "C3-H21", "length_angstrom": 1.092}
{"bond": "C3-H22", "length_angstrom": 1.090}
{"bond": "C3-H23", "length_angstrom": 1.089}
{"bond": "C4-H24", "length_angstrom": 1.088}
{"bond": "C4-H25", "length_angstrom": 1.089}
{"bond": "C9-H26", "length_angstrom": 1.087}
{"bond": "C9-H27", "length_angstrom": 1.086}
{"bond": "C11-H28", "length_angstrom": 1.083}
{"bond": "C12-H29", "length_angstrom": 1.082}
{"bond": "N14-H30", "length_angstrom": 1.006}
{"bond": "N14-H31", "length_angstrom": 1.006}
{"bond": "C15-H32", "length_angstrom": 1.082}
{"bond": "C16-H33", "length_angstrom": 1.081}

{"angle": "C1-C2-C3", "value_degrees": 111.3}
{"angle": "C1-C2-C4", "value_degrees": 111.2}
{"angle": "C3-C2-C4", "value_degrees": 108.8}
{"angle": "C2-C4-O5", "value_degrees": 112.0}
{"angle": "C4-O5-C6", "value_degrees": 114.9}
{"angle": "O5-C6-O7", "value_degrees": 126.1}
{"angle": "O5-C6-O8", "value_degrees": 107.9}
{"angle": "O7-C6-O8", "value_degrees": 126.1}
{"angle": "C6-O8-C9", "value_degrees": 114.7}
{"angle": "O8-C9-C10", "value_degrees": 111.7}
{"angle": "C9-C10-C11", "value_degrees": 120.4}
{"angle": "C9-C10-C16", "value_degrees": 121.3}
{"angle": "C11-C10-C16", "value_degrees": 118.4}
{"angle": "C10-C11-C12", "value_degrees": 121.1}